# Conformers (calculated, gas phase, atoms numbered as in the SMILES, hydrogens last, from a machine-learned potential, ±0.1 kcal/mol)

## C#C[C@@H]1CC[C@H](C(C)=O)[C@H](NC(C)=O)C1

conformer: shape | energy above the lowest (kcal/mol)
1: C5-C6-C7-C8 54°; C6-C10-N11-C12 81°; C10-N11-C12-C13 -172°; C2 on C3 equatorial; C7 on C6 axial; N11 on C10 equatorial | 0.00
2: C5-C6-C7-C8 48°; C6-C10-N11-C12 138°; C10-N11-C12-C13 173°; C2 on C3 equatorial; C7 on C6 axial; N11 on C10 equatorial; hydrogen bond N11-H···O9 2.16 Å | 0.01
3: C5-C6-C7-C8 69°; C6-C10-N11-C12 84°; C10-N11-C12-C13 -178°; C2 on C3 equatorial; C7 on C6 axial; N11 on C10 equatorial | 0.43
4: C5-C6-C7-C8 73°; C6-C10-N11-C12 78°; C10-N11-C12-C13 -173°; C2 on C3 equatorial; C7 on C6 axial; N11 on C10 equatorial | 0.46
5: C5-C6-C7-C8 77°; C6-C10-N11-C12 94°; C10-N11-C12-C13 10°; C2 on C3 equatorial; C7 on C6 axial; N11 on C10 equatorial | 4.60

## N#Cc1ccc(COC(=O)Cc2cccs2)cc1

1: C5-C6-C7-O8 54°; C6-C7-O8-C9 71°; C7-O8-C9-O10 14°; O8-C9-C11-C12 78°; C9-C11-C12-C13 68° | 0.00
2: C5-C6-C7-O8 55°; C6-C7-O8-C9 72°; C7-O8-C9-O10 16°; O8-C9-C11-C12 79°; C9-C11-C12-C13 67° | 0.01
3: C5-C6-C7-O8 20°; C6-C7-O8-C9 -97°; C7-O8-C9-O10 -5°; O8-C9-C11-C12 -81°; C9-C11-C12-C13 96° | 0.87
4: C5-C6-C7-O8 31°; C6-C7-O8-C9 -157°; C7-O8-C9-O10 -7°; O8-C9-C11-C12 -51°; C9-C11-C12-C13 106° | 1.35
5: C5-C6-C7-O8 94°; C6-C7-O8-C9 -88°; C7-O8-C9-O10 2°; O8-C9-C11-C12 74°; C9-C11-C12-C13 88° | 1.37

## COC[C@@H](N)Cc1ccc(C(F)(F)F)cc1

1: C1-O2-C3-C4 -177°; O2-C3-C4-N5 62°; C3-C4-N5-H23 -172°; C3-C4-C6-C7 178°; C4-C6-C7-C8 97° | 0.00
2: C1-O2-C3-C4 176°; O2-C3-C4-N5 -66°; C3-C4-N5-H23 177°; C3-C4-C6-C7 59°; C4-C6-C7-C8 77° | 0.33
3: C1-O2-C3-C4 -179°; O2-C3-C4-N5 -179°; C3-C4-N5-H23 -62°; C3-C4-C6-C7 -61°; C4-C6-C7-C8 91° | 0.45
4: C1-O2-C3-C4 -179°; O2-C3-C4-N5 62°; C3-C4-N5-H23 -54°; C3-C4-C6-C7 64°; C4-C6-C7-C8 70° | 0.80
5: C1-O2-C3-C4 178°; O2-C3-C4-N5 174°; C3-C4-N5-H23 176°; C3-C4-C6-C7 175°; C4-C6-C7-C8 100° | 0.83

## N[C@@H](/N=N/c1cccc(C(F)(F)F)n1)N1CCCS[C@@H]1CCO

1: H24-N1-C2-N3 79°; N1-C2-N3-N4 -135°; N3-N4-C5-C6 38°; C8-C9-C10-F11 117°; N1-C2-N15-C16 22°; C2 on N15 axial; C21 on C20 axial; hydrogen bond O23-H···N15 1.99 Å | 0.00
2: H24-N1-C2-N3 164°; N1-C2-N3-N4 137°; N3-N4-C5-C6 -163°; C8-C9-C10-F11 120°; N1-C2-N15-C16 -43°; C2 on N15 axial; C21 on C20 axial; hydrogen bond O23-H···N4 2.09 Å; hydrogen bond O23-H···N15 2.20 Å | 1.92
3: H24-N1-C2-N3 78°; N1-C2-N3-N4 -115°; N3-N4-C5-C6 29°; C8-C9-C10-F11 118°; N1-C2-N15-C16 -46°; C2 on N15 axial; C21 on C20 equatorial | 3.58
4: H24-N1-C2-N3 179°; N1-C2-N3-N4 -112°; N3-N4-C5-C6 34°; C8-C9-C10-F11 120°; N1-C2-N15-C16 -51°; C2 on N15 axial; C21 on C20 equatorial | 3.78
5: H24-N1-C2-N3 63°; N1-C2-N3-N4 -106°; N3-N4-C5-C6 -150°; C8-C9-C10-F11 -2°; N1-C2-N15-C16 -123°; C2 on N15 axial; C21 on C20 equatorial; hydrogen bond O23-H···N1 1.96 Å | 5.08